Calculated reaction thermochemistry (gas phase, 298.15 K, ±2 to 4 kJ/mol):

reaction	reaction enthalpy (kJ/mol)	Gibbs energy of reaction (kJ/mol)	log10 K
O=S(=O)(CCl)CNc1cccc(F)c1 + hydrogen chloride (Cl) -> CS(=O)(=O)CNc1cccc(F)c1 + chlorine (ClCl)	92	89	-15.6
CS(=O)(=O)CNc1ccc([N+](=O)[O-])c(F)c1 + water (O) -> CS(=O)(=O)CNc1cccc(F)c1 + nitric acid (O[N+](=O)[O-])	99	93	-16.3
CS(=O)(=O)CNc1cc(F)cc([N+](=O)[O-])c1 + water (O) -> CS(=O)(=O)CNc1cccc(F)c1 + nitric acid (O[N+](=O)[O-])	120	113	-19.8
CS(=O)(=O)CNc1cc(F)cc(Cl)c1 + hydrogen chloride (Cl) -> CS(=O)(=O)CNc1cccc(F)c1 + chlorine (ClCl)	119	116	-20.3
CS(=O)(=O)C(Cl)Nc1cccc(F)c1 + hydrogen chloride (Cl) -> CS(=O)(=O)CNc1cccc(F)c1 + chlorine (ClCl)	114	111	-19.5
CS(=O)(=O)CNc1cc(F)ccc1Cl + hydrogen chloride (Cl) -> CS(=O)(=O)CNc1cccc(F)c1 + chlorine (ClCl)	120	118	-20.6
COC(C)(CCC1CC=CCC1)OC -> C=CCCC(C)(OC)OC + 1,3-butadiene (C=CC=C)	166	102	-17.9
COC(C)(CCC(C)Cl)OC -> C=CCCC(C)(OC)OC + hydrogen chloride (Cl)	78	31	-5.4
COC(C)(CCC(Br)CBr)OC -> C=CCCC(C)(OC)OC + bromine (BrBr)	120	69	-12.1
CCCCC(C)(OC)OC -> C=CCCC(C)(OC)OC + hydrogen ([H][H])	124	87	-15.2
C=CCCC(OC)OC + ethane (CC) -> C=CCCC(C)(OC)OC + methane (C)	-27	-21	3.6
COC(C)(CCCCCl)OC -> C=CCCC(C)(OC)OC + hydrogen chloride (Cl)	61	14	-2.4
COC(C)(CCC(C)Br)OC -> C=CCCC(C)(OC)OC + hydrogen bromide (Br)	84	37	-6.4
COC(C)(CCCCO)OC -> C=CCCC(C)(OC)OC + water (O)	30	-19	3.4
COC(=O)c1nc(S(C)(=O)=O)nc([N+](=O)[O-])c1C(=O)O + water (O) -> COC(=O)c1nc(S(C)(=O)=O)ncc1C(=O)O + nitric acid (O[N+](=O)[O-])	83	75	-13.2
CNC(=O)c1cnc(S(C)(=O)=O)nc1C(=O)OC + water (O) -> COC(=O)c1nc(S(C)(=O)=O)ncc1C(=O)O + methylamine (CN)	42	37	-6.5
CS(=O)(=O)c1ncc(C(=O)O)c(C(=O)OCCl)n1 + hydrogen chloride (Cl) -> COC(=O)c1nc(S(C)(=O)=O)ncc1C(=O)O + chlorine (ClCl)	108	105	-18.3
COC(=O)c1ccnc(S(C)(=O)=O)n1 + carbon dioxide (O=C=O) -> COC(=O)c1nc(S(C)(=O)=O)ncc1C(=O)O	46	91	-15.9
COC(=O)c1cnc(S(C)(=O)=O)nc1C(=O)OC + water (O) -> COC(=O)c1nc(S(C)(=O)=O)ncc1C(=O)O + methanol (CO)	24	19	-3.3
methyl formate (COC=O) + Cc1nc(S(C)(=O)=O)ncc1C(=O)O -> COC(=O)c1nc(S(C)(=O)=O)ncc1C(=O)O + methane (C)	3	12	-2.2
COC(=O)c1nc(S(=O)(=O)CCl)ncc1C(=O)O + hydrogen chloride (Cl) -> COC(=O)c1nc(S(C)(=O)=O)ncc1C(=O)O + chlorine (ClCl)	93	89	-15.6
COC(=O)c1nc(S(C)(=O)=O)ncc1C + formic acid (O=CO) -> COC(=O)c1nc(S(C)(=O)=O)ncc1C(=O)O + methane (C)	-12	-4	0.8
C#CCCC(N)O -> C#CCCC(=N)O + hydrogen ([H][H])	55	21	-3.6
C=CCCC(=N)O -> C#CCCC(=N)O + hydrogen ([H][H])	168	132	-23.1
C#CC(Cl)CC(=N)O + hydrogen chloride (Cl) -> C#CCCC(=N)O + chlorine (ClCl)	109	107	-18.8
acetylene (C#C) + CCCC(=N)O -> C#CCCC(=N)O + methane (C)	-29	-27	4.7
ethylacetylene (C#CCC) + CC(=N)O -> C#CCCC(=N)O + methane (C)	-7	2	-0.4
C#CCC(Cl)C(=N)O + hydrogen chloride (Cl) -> C#CCCC(=N)O + chlorine (ClCl)	114	112	-19.6
N#CC1CN([N+](=O)[O-])C(Cl)CO1 + hydrogen chloride (Cl) -> N#CC1CN([N+](=O)[O-])CCO1 + chlorine (ClCl)	120	117	-20.5
NC(=O)C1CN([N+](=O)[O-])CCO1 -> N#CC1CN([N+](=O)[O-])CCO1 + water (O)	100	53	-9.3
hydrogen cyanide (C#N) + CC1CN([N+](=O)[O-])CCO1 -> N#CC1CN([N+](=O)[O-])CCO1 + methane (C)	-4	-3	0.4
N#CC1OCCN([N+](=O)[O-])C1Cl + hydrogen chloride (Cl) -> N#CC1CN([N+](=O)[O-])CCO1 + chlorine (ClCl)	121	117	-20.6
CC(=C=O)CCCO + carbon dioxide (O=C=O) -> O=C=C(CCCO)CC(=O)O	20	70	-12.3
COC(=O)CC(=C=O)CCCO + water (O) -> O=C=C(CCCO)CC(=O)O + methanol (CO)	15	9	-1.6
C=CCC(=C=O)CC(=O)O + water (O) -> O=C=C(CCCO)CC(=O)O	-47	4	-0.7
propionic acid (CCC(=O)O) + O=C=CCCCO -> O=C=C(CCCO)CC(=O)O + methane (C)	-19	-3	0.6
O=C=C(CCC(O)Cl)CC(=O)O + hydrogen chloride (Cl) -> O=C=C(CCCO)CC(=O)O + chlorine (ClCl)	131	131	-23.0
O=C=C(CCC=O)CC(=O)O + hydrogen ([H][H]) -> O=C=C(CCCO)CC(=O)O	-75	-37	6.5
CC(=C=O)CC(=O)O + 1-propanol (CCCO) -> O=C=C(CCCO)CC(=O)O + methane (C)	-25	-9	1.7
CNC(=O)CC(=C=O)CCCO + water (O) -> O=C=C(CCCO)CC(=O)O + methylamine (CN)	22	20	-3.5